Geometry and vibrations, computed (isolated molecules, Å, at the energy minimum):

**Nc1cc([C@@H](OCO)[C@H]2CNC[C@@H]2F)cc(C(F)(F)F)c1, C13H16F4N2O2**

37
Nc1cc([C@@H](OCO)[C@H]2CNC[C@@H]2F)cc(C(F)(F)F)c1 C13H16F4N2O2
N 0.8964 3.4131 -2.8055
C 0.9559 2.6828 -1.6214
C 0.6132 1.3314 -1.5993
C 0.6179 0.6050 -0.4115
C 0.1950 -0.8487 -0.4368
O 0.6096 -1.4853 0.7625
C 1.4436 -2.6075 0.5779
O 0.8119 -3.6311 -0.1159
C -1.3301 -0.9673 -0.6056
C -1.8313 -2.3616 -0.9756
N -1.9052 -3.0741 0.3157
C -2.1680 -2.0720 1.3740
C -2.0753 -0.7126 0.6993
F -3.3662 -0.2844 0.3721
C 0.9749 1.2292 0.7778
C 1.3075 2.5800 0.7548
C 1.7398 3.2435 2.0294
F 3.0501 3.0638 2.2584
F 1.0927 2.7542 3.0925
F 1.5299 4.5645 2.0094
C 1.3006 3.3109 -0.4223
H 1.4829 4.2299 -2.8248
H 0.9952 2.8648 -3.6430
H 0.3387 0.8416 -2.5273
H 0.6666 -1.3411 -1.2921
H 2.3340 -2.3360 0.0060
H 1.7240 -2.9000 1.5909
H -0.1023 -3.6878 0.2315
H -1.6450 -0.2330 -1.3462
H -1.1571 -2.8809 -1.6552
H -2.8123 -2.2704 -1.4479
H -2.6360 -3.7699 0.2947
H -1.4159 -2.1527 2.1556
H -3.1575 -2.1851 1.8159
H -1.6314 0.0571 1.3268
H 0.9971 0.6682 1.6988
H 1.5560 4.3614 -0.4136

Frequencies (harmonic, cm-1): 9, 19, 39, 62, 86, 116, 124, 140, 164, 176, 207, 224, 227, 236, 263, 279, 291, 320, 332, 339, 369, 395, 416, 481, 518, 536, 548, 569, 593, 602, 644, 660, 677, 702, 719, 751, 792, 816, 842, 862, 883, 891, 902, 912, 921, 944, 960, 982, 1006, 1013, 1030, 1080, 1090, 1098, 1105, 1118, 1125, 1141, 1142, 1172, 1176, 1186, 1210, 1224, 1251, 1256, 1283, 1286, 1302, 1311, 1328, 1334, 1352, 1358, 1379, 1388, 1407, 1419, 1424, 1442, 1494, 1499, 1510, 1519, 1523, 1543, 1657, 1659, 1674, 3027, 3030, 3035, 3065, 3081, 3092, 3098, 3111, 3120, 3152, 3196, 3228, 3447, 3561, 3574, 3677
Zero-point energy: 769 kJ/mol
Entropy at 298.15 K (vibrations below 60 cm^-1 counted as 60): 590.1 J/(mol K)
Rotational constants (GHz): 0.453, 0.176, 0.166

**CN[C@@H]1N[C@@]2(SC)C[C@@H](S(C)(=O)=O)[C@@H](C)[C@@]2(C#N)O1, C11H19N3O3S2**

38
CN[C@@H]1N[C@@]2(SC)C[C@@H](S(C)(=O)=O)[C@@H](C)[C@@]2(C#N)O1 C11H19N3O3S2
C 1.0675 -0.0392 3.8557
N 1.7382 0.3142 2.6098
C 1.1750 -0.2868 1.4615
N 1.9771 -0.0101 0.2816
C 1.0612 0.4564 -0.7509
S 1.8096 1.6711 -1.8503
C 3.0017 0.6323 -2.7186
C 0.3727 -0.7145 -1.4768
C -1.1132 -0.3381 -1.6302
S -2.1751 -1.7512 -1.3433
C -1.9354 -2.3009 0.3199
O -1.6689 -2.7828 -2.2043
O -3.5360 -1.3192 -1.4736
C -1.3455 0.9721 -0.8326
C -2.6565 1.1928 -0.0950
C -0.1109 1.0637 0.0526
C 0.1424 2.4308 0.5485
N 0.3515 3.4815 0.9858
O -0.1871 0.1645 1.1371
H 1.1330 -1.1165 3.9995
H 0.0152 0.2541 3.8763
H 1.5842 0.4409 4.6819
H 1.7733 1.3202 2.4947
H 1.0535 -1.3545 1.6466
H 2.6529 0.7126 0.5012
H 3.6191 1.3151 -3.2970
H 3.6264 0.0952 -2.0104
H 2.5152 -0.0631 -3.3969
H 0.4928 -1.6097 -0.8685
H 0.8318 -0.9319 -2.4356
H -1.3639 -0.1636 -2.6785
H -2.2000 -1.5174 1.0202
H -2.6073 -3.1518 0.4136
H -0.9080 -2.6210 0.4606
H -1.2340 1.7790 -1.5616
H -2.8035 0.4705 0.7033
H -3.4991 1.1173 -0.7759
H -2.6497 2.1879 0.3496

Frequencies (harmonic, cm-1): 37, 54, 61, 70, 92, 102, 111, 112, 147, 151, 172, 177, 194, 211, 218, 238, 248, 260, 286, 296, 311, 332, 356, 403, 411, 422, 464, 492, 513, 528, 570, 588, 612, 631, 672, 695, 719, 736, 780, 782, 832, 873, 900, 932, 963, 970, 980, 982, 990, 1012, 1016, 1032, 1059, 1077, 1104, 1125, 1150, 1158, 1164, 1172, 1184, 1203, 1212, 1235, 1258, 1284, 1299, 1333, 1340, 1355, 1361, 1363, 1370, 1379, 1384, 1426, 1445, 1450, 1458, 1473, 1476, 1492, 1495, 1498, 1502, 1512, 1518, 1541, 2279, 3023, 3042, 3056, 3057, 3069, 3071, 3074, 3088, 3099, 3136, 3141, 3148, 3151, 3157, 3161, 3170, 3201, 3517, 3519
Zero-point energy: 812 kJ/mol
Entropy at 298.15 K (vibrations below 60 cm^-1 counted as 60): 616.4 J/(mol K)
Rotational constants (GHz): 0.424, 0.275, 0.232